Conformers (calculated, isolated molecules, atoms numbered as in the SMILES, hydrogens last, ±0.1 kcal/mol)

**C=C/C=C(\Cl)C(=O)C1CC1**

conformer: shape | ΔE (kcal/mol)
1: C1-C2-C3-C4 179°; C3-C4-C6-O7 -11°; C4-C6-C8-C9 -149° | 0.00
2: C1-C2-C3-C4 179°; C3-C4-C6-O7 166°; C4-C6-C8-C9 -157° | 1.13
3: C1-C2-C3-C4 -13°; C3-C4-C6-O7 0°; C4-C6-C8-C9 -147° | 4.02
4: C1-C2-C3-C4 -22°; C3-C4-C6-O7 -10°; C4-C6-C8-C9 -149° | 4.03

**C=C/C=C(/Cl)C(=O)CC#N**

1: C1-C2-C3-C4 180°; C3-C4-C6-O7 4°; C4-C6-C8-C9 179° | 0.00
2: C1-C2-C3-C4 180°; C3-C4-C6-O7 22°; C4-C6-C8-C9 60° | 0.23
3: C1-C2-C3-C4 180°; C3-C4-C6-O7 28°; C4-C6-C8-C9 115° | 2.06

**C=C/C=C(\Cl)C(=O)CC#N**

1: C1-C2-C3-C4 -180°; C3-C4-C6-O7 0°; C4-C6-C8-C9 180° | 0.00
2: C1-C2-C3-C4 -180°; C3-C4-C6-O7 10°; C4-C6-C8-C9 65° | 0.30
3: C1-C2-C3-C4 179°; C3-C4-C6-O7 -177°; C4-C6-C8-C9 63° | 0.81
4: C1-C2-C3-C4 180°; C3-C4-C6-O7 179°; C4-C6-C8-C9 180° | 1.84
5: C1-C2-C3-C4 21°; C3-C4-C6-O7 4°; C4-C6-C8-C9 178° | 4.05

**C=C/C=C(/Cl)C(=O)CC(C)=O**

1: C1-C2-C3-C4 180°; C3-C4-C6-O7 13°; C4-C6-C8-C9 65°; C6-C8-C9-C10 -163° | 0.00
2: C1-C2-C3-C4 -180°; C3-C4-C6-O7 14°; C4-C6-C8-C9 172°; C6-C8-C9-C10 78° | 0.47
3: C1-C2-C3-C4 180°; C3-C4-C6-O7 -17°; C4-C6-C8-C9 80°; C6-C8-C9-C10 29° | 0.60
4: C1-C2-C3-C4 179°; C3-C4-C6-O7 20°; C4-C6-C8-C9 83°; C6-C8-C9-C10 78° | 1.57

**C=C/C=C(/Cl)C(=O)CC=C**

1: C1-C2-C3-C4 -180°; C3-C4-C6-O7 14°; C4-C6-C8-C9 173°; C6-C8-C9-C10 -128° | 0.00
2: C1-C2-C3-C4 -180°; C3-C4-C6-O7 26°; C4-C6-C8-C9 63°; C6-C8-C9-C10 110° | 0.29
3: C1-C2-C3-C4 -179°; C3-C4-C6-O7 16°; C4-C6-C8-C9 -96°; C6-C8-C9-C10 122° | 0.73

**C=C/C=C(\Cl)C(=O)CC=C**

1: C1-C2-C3-C4 -180°; C3-C4-C6-O7 3°; C4-C6-C8-C9 178°; C6-C8-C9-C10 -128° | 0.00
2: C1-C2-C3-C4 -180°; C3-C4-C6-O7 8°; C4-C6-C8-C9 73°; C6-C8-C9-C10 109° | 0.51
3: C1-C2-C3-C4 -180°; C3-C4-C6-O7 4°; C4-C6-C8-C9 84°; C6-C8-C9-C10 -119° | 0.52
4: C1-C2-C3-C4 180°; C3-C4-C6-O7 -4°; C4-C6-C8-C9 -75°; C6-C8-C9-C10 -22° | 0.95